## Computed geometry of CC(=O)[C@@]12C[C@]1(C(F)(F)F)CS[C@@](C)(OC(F)(F)F)[C@H]2N, C11H13F6NO2S (gas phase, Å, at the energy minimum)

34
C11H13F6NO2S
C 0.06 -0.45 -2.12
H -0.24 2.34 -2.09
H 2.72 -1.35 0.07
C -0.06 1.97 -1.10
F -1.72 -2.71 2.08
S -0.11 1.34 2.11
C 0.67 -0.19 1.53
H 1.45 -0.58 3.51
C -1.16 1.16 -0.46
H -2.03 2.27 1.15
O -0.29 -1.25 1.40
F 0.30 -2.88 2.80
H 2.31 -1.43 2.22
F -3.25 2.00 -1.08
F -2.16 0.94 -2.60
H 1.93 0.82 0.18
C -0.66 -2.01 2.44
H 1.28 -1.95 -0.45
F -3.06 -0.14 -0.97
C 1.20 0.02 0.10
C 0.12 0.48 -0.91
N 1.88 -1.14 -0.46
C -2.40 0.98 -1.29
H 0.77 -0.83 -4.08
H 1.78 0.29 -3.12
C 1.81 -0.50 2.49
H 2.53 0.32 2.45
C -1.52 1.32 1.00
C 0.76 -0.01 -3.37
H -2.19 0.52 1.30
O -0.52 -1.51 -2.02
H 0.25 0.84 -3.81
F -0.97 -1.31 3.53
H 0.51 2.61 -0.44

Rotational constants (GHz): 0.437, 0.239, 0.220